**Calculated conformers (isolated molecules, atoms numbered as in the SMILES, hydrogens last, machine-learned potential, ±0.4 kJ/mol)**

**O=Cc1nonc1OC#Cc1nncc2cccnc12**

| conformer | shape | relative energy (kJ/mol) |
| --- | --- | --- |
| 1 | O1-C2-C3-N4 -180°; N6-C7-O8-C9 4° | 0.0 |
| 2 | O1-C2-C3-N4 -179°; N6-C7-O8-C9 -4° | 0.6 |
| 3 | O1-C2-C3-N4 156°; N6-C7-O8-C9 135° | 1.2 |
| 4 | O1-C2-C3-N4 -179°; N6-C7-O8-C9 -2° | 1.4 |
| 5 | O1-C2-C3-N4 164°; N6-C7-O8-C9 132° | 4.6 |

**NNc1ccc2cc(S)c(/C=N/[C@@H]3C[C@@H]4CCC[C@H]43)cc2c1**

| conformer | shape | relative energy (kJ/mol) |
| --- | --- | --- |
| 1 | H23-N1-N2-C3 83°; N1-N2-C3-C4 162°; C7-C8-S9-H29 179°; C8-C10-C11-N12 0°; C11-N12-C13-C14 -128° | 0.0 |
| 2 | H23-N1-N2-C3 35°; N1-N2-C3-C4 -162°; C7-C8-S9-H29 179°; C8-C10-C11-N12 0°; C11-N12-C13-C14 -128° | 0.0 |
| 3 | H23-N1-N2-C3 -150°; N1-N2-C3-C4 -165°; C7-C8-S9-H29 180°; C8-C10-C11-N12 0°; C11-N12-C13-C14 -129° | 5.2 |
| 4 | H23-N1-N2-C3 90°; N1-N2-C3-C4 -165°; C7-C8-S9-H29 -179°; C8-C10-C11-N12 -2°; C11-N12-C13-C14 -132° | 5.3 |
| 5 | H23-N1-N2-C3 90°; N1-N2-C3-C4 35°; C7-C8-S9-H29 178°; C8-C10-C11-N12 3°; C11-N12-C13-C14 -121° | 7.9 |

**NNc1ccc2cc(S)c(/C=N/[C@@H]3C[C@H]4CCC[C@@H]43)cc2c1**

| conformer | shape | relative energy (kJ/mol) |
| --- | --- | --- |
| 1 | H23-N1-N2-C3 -35°; N1-N2-C3-C4 162°; C7-C8-S9-H29 177°; C8-C10-C11-N12 3°; C11-N12-C13-C14 -134° | 0.0 |
| 2 | H23-N1-N2-C3 35°; N1-N2-C3-C4 -163°; C7-C8-S9-H29 179°; C8-C10-C11-N12 1°; C11-N12-C13-C14 -134° | 0.0 |
| 3 | H23-N1-N2-C3 90°; N1-N2-C3-C4 -165°; C7-C8-S9-H29 178°; C8-C10-C11-N12 2°; C11-N12-C13-C14 -134° | 5.2 |
| 4 | H23-N1-N2-C3 36°; N1-N2-C3-C4 -162°; C7-C8-S9-H29 -122°; C8-C10-C11-N12 -165°; C11-N12-C13-C14 -133° | 9.9 |

**NNc1ccc2cc(S)c(/C=N\[C@@H]3C[C@@H]4CCC[C@@H]43)cc2c1**

| conformer | shape | relative energy (kJ/mol) |
| --- | --- | --- |
| 1 | H23-N1-N2-C3 -83°; N1-N2-C3-C4 -162°; C7-C8-S9-H29 141°; C8-C10-C11-N12 131°; C11-N12-C13-C14 -150° | 0.0 |
| 2 | H23-N1-N2-C3 -35°; N1-N2-C3-C4 163°; C7-C8-S9-H29 141°; C8-C10-C11-N12 127°; C11-N12-C13-C14 -43° | 3.6 |
| 3 | H23-N1-N2-C3 92°; N1-N2-C3-C4 -164°; C7-C8-S9-H29 139°; C8-C10-C11-N12 133°; C11-N12-C13-C14 -153° | 4.9 |
| 4 | H23-N1-N2-C3 31°; N1-N2-C3-C4 35°; C7-C8-S9-H29 -175°; C8-C10-C11-N12 -72°; C11-N12-C13-C14 -131° | 9.7 |
| 5 | H23-N1-N2-C3 -33°; N1-N2-C3-C4 -32°; C7-C8-S9-H29 125°; C8-C10-C11-N12 -133°; C11-N12-C13-C14 -109° | 12.0 |

**NC(=O)COC(=O)[C@@H](N)C=O**

| conformer | shape | relative energy (kJ/mol) |
| --- | --- | --- |
| 1 | H12-N1-C2-O3 -177°; N1-C2-C4-O5 0°; C2-C4-O5-C6 -90°; C4-O5-C6-O7 -2°; O5-C6-C8-N9 160°; hydrogen bond N1-H···O11 2.03 Å | 0.0 |
| 2 | H12-N1-C2-O3 6°; N1-C2-C4-O5 1°; C2-C4-O5-C6 87°; C4-O5-C6-O7 0°; O5-C6-C8-N9 -49°; hydrogen bond N1-H···O11 2.07 Å | 7.1 |
| 3 | H12-N1-C2-O3 -179°; N1-C2-C4-O5 -2°; C2-C4-O5-C6 88°; C4-O5-C6-O7 16°; O5-C6-C8-N9 54°; hydrogen bond N1-H···N9 2.27 Å; hydrogen bond N9-H···O11 2.17 Å | 9.4 |

**C#CCCOC(=O)/C=C/CO**

| conformer | shape | relative energy (kJ/mol) |
| --- | --- | --- |
| 1 | C2-C3-C4-O5 175°; C3-C4-O5-C6 82°; C4-O5-C6-O7 -1°; O5-C6-C8-C9 -179°; C8-C9-C10-O11 4° | 0.0 |
| 2 | C2-C3-C4-O5 -180°; C3-C4-O5-C6 -179°; C4-O5-C6-O7 0°; O5-C6-C8-C9 -178°; C8-C9-C10-O11 4° | 0.9 |
| 3 | C2-C3-C4-O5 -60°; C3-C4-O5-C6 -79°; C4-O5-C6-O7 -1°; O5-C6-C8-C9 179°; C8-C9-C10-O11 -4° | 1.2 |
| 4 | C2-C3-C4-O5 -180°; C3-C4-O5-C6 180°; C4-O5-C6-O7 0°; O5-C6-C8-C9 180°; C8-C9-C10-O11 0° | 1.4 |
| 5 | C2-C3-C4-O5 -61°; C3-C4-O5-C6 -80°; C4-O5-C6-O7 0°; O5-C6-C8-C9 179°; C8-C9-C10-O11 -1° | 2.3 |